Computed hydrolysis of the C(=O)-O bond with O by substituent (gas phase, 298.15 K, machine-learned potential, ±0.8 kcal/mol)

{"substituent": "trifluoromethoxy", "molecule": "C=CC(OC(=O)CC(F)F)OC(F)(F)F", "product": "C=CC(O)OC(F)(F)F + O=C(O)CC(F)F", "reaction_enthalpy_kcal_per_mol": -0.4}
{"substituent": "fluoro", "molecule": "C=CC(F)OC(=O)CC(F)F", "product": "C=CC(O)F + O=C(O)CC(F)F", "reaction_enthalpy_kcal_per_mol": -0.3}
{"substituent": "trifluoromethyl", "molecule": "C=CC(OC(=O)CC(F)F)C(F)(F)F", "product": "C=CC(O)C(F)(F)F + O=C(O)CC(F)F", "reaction_enthalpy_kcal_per_mol": 1.3}
{"substituent": "chloromethyl", "molecule": "C=CC(CCl)OC(=O)CC(F)F", "product": "C=CC(O)CCl + O=C(O)CC(F)F", "reaction_enthalpy_kcal_per_mol": 1.9}
{"substituent": "H", "molecule": "C=CCOC(=O)CC(F)F", "product": "C=CCO + O=C(O)CC(F)F", "reaction_enthalpy_kcal_per_mol": 4.1}
{"substituent": "trimethylsilyl", "molecule": "C=CC(OC(=O)CC(F)F)[Si](C)(C)C", "product": "C=CC(O)[Si](C)(C)C + O=C(O)CC(F)F", "reaction_enthalpy_kcal_per_mol": 4.7}
{"substituent": "amino", "molecule": "C=CC(N)OC(=O)CC(F)F", "product": "C=CC(N)O + O=C(O)CC(F)F", "reaction_enthalpy_kcal_per_mol": 5.0}